A distorted molecule: computed positions (Å) and forces (eV/Å, ±0.009); atoms in the order of the SMILES, hydrogens last

**N/C=C\CS**

Energy above the relaxed shape: 0.192 eV

N1: at (1.442, 0.926, -0.383); force (0.653, -0.624, 0.827)
C2: at (1.150, -0.125, 0.521); force (0.872, 1.304, -0.148)
C3: at (0.017, -0.833, 0.464); force (1.750, -0.970, 1.963)
C4: at (-0.975, -0.685, -0.546); force (-2.078, -0.195, -2.153)
S5: at (-1.908, 0.931, -0.498); force (-0.021, -0.318, 1.084)
H6: at (2.201, 1.530, -0.070); force (-0.593, -0.282, -0.266)
H7: at (0.639, 1.427, -0.725); force (-0.081, 0.094, 0.048)
H8: at (1.940, -0.288, 1.284); force (-0.791, -0.074, -0.642)
H9: at (-0.082, -1.625, 1.212); force (-0.136, 0.305, -0.331)
H10: at (-1.710, -1.523, -0.517); force (0.462, 0.762, -0.024)
H11: at (-0.558, -0.670, -1.582); force (-0.145, 0.000, 0.712)
H12: at (-2.068, 0.953, 0.876); force (0.106, -0.005, -1.068)